**Acidities of NC(=O)C1CCCN1 (calculated, isolated molecules, 298.15 K, ±1.9 kJ/mol)**

ion formed,atom,deprotonation enthalpy (kJ/mol)
[NH-]C(=O)C1CCCN1,N,1500.2
NC(=O)C1CCC[N-]1,N,1576.1
NC(=O)[C-]1CCCN1,C,1580.8